Calculated proton affinities of C=C(C)CC=C=CS(C)=O (gas phase, 298.15 K, ±2 kJ/mol):

| ion formed | atom | proton affinity (kJ/mol) |
| --- | --- | --- |
| C=C(C)CC=C=CS(C)=[OH+] | O | 917.2 |